**Bond dissociation enthalpies, calculated (isolated molecules, 298.15 K, ±0.02 eV)**

NCC1=NNCC1:

bond,radicals formed,bond dissociation enthalpy (eV)
C-N,amino radical ([NH2]) + [CH2]C1=NNCC1,2.997
C-H,N[CH]C1=NNCC1 + hydrogen atom ([H]),3.292
C-H,NCC1=NNC[CH]1 + hydrogen atom ([H]),3.601
N-H,NCC1=N[N]CC1 + hydrogen atom ([H]),3.743
C-H,NCC1=NN[CH]C1 + hydrogen atom ([H]),3.906
C-C,[CH2]N + [C]1=NNCC1,4.225
N-H,[NH]CC1=NNCC1 + hydrogen atom ([H]),4.347

O=[N+]([O-])C1=NNCC1:

bond,radicals formed,bond dissociation enthalpy (eV)
C-N,O=[N+][O-] + [C]1=NNCC1,3.026
C-H,O=[N+]([O-])C1=NNC[CH]1 + hydrogen atom ([H]),3.596
C-H,O=[N+]([O-])C1=NN[CH]C1 + hydrogen atom ([H]),3.787
N-H,O=[N+]([O-])C1=N[N]CC1 + hydrogen atom ([H]),3.858

OB(O)C1=NNCC1:

bond,radicals formed,bond dissociation enthalpy (eV)
C-H,OB(O)C1=NNC[CH]1 + hydrogen atom ([H]),3.559
N-H,OB(O)C1=N[N]CC1 + hydrogen atom ([H]),3.755
C-H,OB(O)C1=NN[CH]C1 + hydrogen atom ([H]),3.861
O-H,[O]B(O)C1=NNCC1 + hydrogen atom ([H]),5.175
C-B,O[B]O + [C]1=NNCC1,5.262
B-O,hydroxyl radical ([OH]) + O[B]C1=NNCC1,6.582

OCC1=NNCC1:

bond,radicals formed,bond dissociation enthalpy (eV)
C-H,O[CH]C1=NNCC1 + hydrogen atom ([H]),3.372
C-O,hydroxyl radical ([OH]) + [CH2]C1=NNCC1,3.381
C-H,OCC1=NNC[CH]1 + hydrogen atom ([H]),3.599
N-H,OCC1=N[N]CC1 + hydrogen atom ([H]),3.752
C-H,OCC1=NN[CH]C1 + hydrogen atom ([H]),3.919
C-C,[CH2]O + [C]1=NNCC1,4.424
O-H,[O]CC1=NNCC1 + hydrogen atom ([H]),4.622

SC1=NNCC1:

bond,radicals formed,bond dissociation enthalpy (eV)
S-H,[S]C1=NNCC1 + hydrogen atom ([H]),3.286
C-H,SC1=NNC[CH]1 + hydrogen atom ([H]),3.596
N-H,SC1=N[N]CC1 + hydrogen atom ([H]),3.617
C-S,sulfanyl radical ([SH]) + [C]1=NNCC1,3.872
C-H,SC1=NN[CH]C1 + hydrogen atom ([H]),3.916

C#CCn1cccc1:

bond,radicals formed,bond dissociation enthalpy (eV)
C-N,C#C[CH2] + C1=C[N]C=C1,2.844
C-H,C#C[CH]n1cccc1 + hydrogen atom ([H]),3.520
C-C,[C]#C + [CH2]n1cccc1,4.968
C-H,C#CCn1c[c]cc1 + hydrogen atom ([H]),5.173
C-H,C#CCn1[c]ccc1 + hydrogen atom ([H]),5.203
C-H,[C]#CCn1cccc1 + hydrogen atom ([H]),5.782

C#Cn1cccc1:

bond,radicals formed,bond dissociation enthalpy (eV)
C-N,[C]#C + C1=C[N]C=C1,4.733
C-H,C#Cn1c[c]cc1 + hydrogen atom ([H]),5.186
C-H,C#Cn1[c]ccc1 + hydrogen atom ([H]),5.258
C-H,[C]#Cn1cccc1 + hydrogen atom ([H]),5.358

C=C(C)n1cccc1:

bond,radicals formed,bond dissociation enthalpy (eV)
C-H,[CH2]C(=C)n1cccc1 + hydrogen atom ([H]),3.864
C-N,C=[C]C + C1=C[N]C=C1,3.959
C-C,C=[C]n1cccc1 + methyl radical ([CH3]),4.353
C-H,[CH]=C(C)n1cccc1 + hydrogen atom ([H]),4.903
C-H,C=C(C)n1[c]ccc1 + hydrogen atom ([H]),5.153
C-H,C=C(C)n1c[c]cc1 + hydrogen atom ([H]),5.169